## Calculated binding of pairs of molecules (gas phase, best geometry found, against the relaxed molecules far apart, machine-learned potential, ±0.004 eV)

pair: binding energy (eV) | closest contact
CC#CC=O with acetic acid, CC(=O)O: 0.241 | H···O 2.40 Å